Vibrations (computed, isolated molecules, harmonic)

CP(C)[C@@]1(/C=N/O)Oc2ccc(C=O)cc21, C11H12NO3P:

Harmonic vibrations (cm^-1): 46, 52, 55, 81, 94, 144, 162, 179, 188, 194, 210, 236, 249, 293, 317, 336, 364, 384, 401, 420, 429, 436, 556, 588, 615, 667, 689, 719, 732, 772, 819, 826, 838, 869, 883, 891, 914, 931, 938, 955, 968, 981, 1016, 1020, 1068, 1128, 1196, 1222, 1266, 1276, 1280, 1316, 1332, 1380, 1431, 1442, 1463, 1466, 1469, 1476, 1480, 1505, 1642, 1680, 1686, 1747, 2925, 3031, 3035, 3120, 3123, 3133, 3137, 3139, 3172, 3215, 3225, 3836
Zero-point energy: 132.2 kcal/mol
Entropy at 298.15 K (vibrations below 60 cm^-1 counted as 60): 538.0 J/(mol K)
Rotational constants (GHz): 0.609, 0.349, 0.313

CP(C)[C@@]1(/C=N\O)Oc2ccc(C=O)cc21, C11H12NO3P:

Harmonic vibrations (cm^-1): 46, 61, 70, 82, 110, 149, 159, 177, 191, 208, 212, 219, 256, 268, 297, 360, 391, 397, 406, 418, 470, 534, 570, 582, 626, 678, 688, 726, 730, 764, 822, 834, 840, 868, 873, 878, 896, 931, 935, 944, 955, 972, 988, 1020, 1063, 1128, 1180, 1212, 1251, 1276, 1312, 1313, 1328, 1376, 1385, 1432, 1462, 1468, 1472, 1477, 1485, 1504, 1640, 1681, 1700, 1747, 2922, 3034, 3036, 3125, 3126, 3130, 3134, 3172, 3199, 3225, 3226, 3838
Zero-point energy: 132.5 kcal/mol
Entropy at 298.15 K (vibrations below 60 cm^-1 counted as 60): 532.4 J/(mol K)
Rotational constants (GHz): 0.758, 0.346, 0.303

C=C(C)C[C@@H](N=O)c1ccc(C(F)(F)F)cc1, C12H12F3NO:

Harmonic vibrations (cm^-1): 7, 24, 31, 50, 62, 82, 109, 132, 184, 190, 216, 266, 290, 326, 388, 401, 411, 427, 430, 475, 486, 519, 564, 586, 612, 644, 672, 724, 757, 769, 826, 831, 851, 855, 923, 955, 964, 980, 992, 998, 1020, 1037, 1069, 1071, 1092, 1130, 1179, 1192, 1206, 1208, 1223, 1274, 1313, 1331, 1340, 1352, 1358, 1379, 1418, 1451, 1452, 1483, 1494, 1502, 1559, 1592, 1631, 1670, 1707, 3028, 3032, 3070, 3087, 3096, 3131, 3145, 3183, 3195, 3212, 3213, 3235
Zero-point energy: 137.8 kcal/mol
Entropy at 298.15 K (vibrations below 60 cm^-1 counted as 60): 546.8 J/(mol K)
Rotational constants (GHz): 0.809, 0.239, 0.213

OCCc1ncn(CSc2cc[nH]c2)n1, C9H12N4OS:

Harmonic vibrations (cm^-1): 12, 27, 46, 69, 90, 117, 164, 174, 256, 273, 302, 343, 397, 410, 481, 501, 529, 597, 632, 645, 650, 661, 718, 724, 763, 768, 811, 868, 869, 880, 900, 917, 944, 956, 1018, 1047, 1061, 1082, 1093, 1108, 1157, 1176, 1216, 1227, 1233, 1238, 1267, 1307, 1343, 1357, 1371, 1390, 1398, 1453, 1465, 1467, 1470, 1476, 1508, 1519, 1522, 1568, 1574, 2990, 3054, 3086, 3098, 3114, 3158, 3252, 3256, 3268, 3276, 3680, 3706
Zero-point energy: 135.2 kcal/mol
Entropy at 298.15 K (vibrations below 60 cm^-1 counted as 60): 496.6 J/(mol K)
Rotational constants (GHz): 0.873, 0.373, 0.300

CC(=O)c1ccc2cccc(S)c2c1, C12H10OS:

Harmonic vibrations (cm^-1): 48, 72, 129, 138, 167, 173, 189, 235, 263, 319, 395, 415, 419, 468, 476, 519, 548, 581, 593, 672, 675, 683, 757, 797, 835, 853, 878, 898, 905, 945, 966, 984, 1003, 1012, 1048, 1080, 1102, 1158, 1169, 1220, 1234, 1291, 1301, 1355, 1388, 1403, 1414, 1468, 1479, 1486, 1489, 1542, 1612, 1636, 1669, 1742, 2722, 3048, 3119, 3167, 3180, 3180, 3188, 3193, 3205, 3215
Zero-point energy: 115.1 kcal/mol
Entropy at 298.15 K (vibrations below 60 cm^-1 counted as 60): 459.8 J/(mol K)
Rotational constants (GHz): 1.010, 0.454, 0.314